Conformers, computed (gas phase, atoms numbered as in the SMILES, hydrogens last, from a machine-learned potential, ±0.1 kcal/mol)

**F[C@@H]1[C@@H](/N=C/c2cncc3cncnc23)CCC[C@@H]1Br**

conformer,shape,ΔE (kcal/mol)
1,C2-C3-N4-C5 -115°; N4-C5-C6-C7 -4°; F1 on C2 equatorial; N4 on C3 equatorial; Br20 on C19 axial,0.00
2,C2-C3-N4-C5 6°; N4-C5-C6-C7 9°; F1 on C2 equatorial; N4 on C3 equatorial; Br20 on C19 axial,3.06

**F[C@@H]1[C@@H](Br)CCC[C@H]1/N=C/c1cncc2cncnc12**

conformer,shape,ΔE (kcal/mol)
1,C7-C8-N9-C10 -125°; N9-C10-C11-C12 4°; F1 on C2 equatorial; Br4 on C3 equatorial; N9 on C8 equatorial,0.00
2,C7-C8-N9-C10 120°; N9-C10-C11-C12 -7°; F1 on C2 equatorial; Br4 on C3 equatorial; N9 on C8 equatorial,2.80